Bond dissociation enthalpy by substituent (computed, isolated molecules, 298.15 K, ±2 kJ/mol)

substituent,molecule,product,bond dissociation enthalpy (kJ/mol)
aminomethyl,CC(=O)c1nc2ccc(CN)cc2[nH]1,CC(=O)c1nc2[c]cc(CN)cc2[nH]1 + [H],479.3
amino,CC(=O)c1nc2ccc(N)cc2[nH]1,CC(=O)c1nc2[c]cc(N)cc2[nH]1 + [H],479.3
phenyl,CC(=O)c1nc2ccc(-c3ccccc3)cc2[nH]1,CC(=O)c1nc2[c]cc(-c3ccccc3)cc2[nH]1 + [H],479.6
H,CC(=O)c1nc2ccccc2[nH]1,CC(=O)c1nc2[c]cccc2[nH]1 + [H],479.8
acetamido,CC(=O)Nc1ccc2nc(C(C)=O)[nH]c2c1,CC(=O)Nc1c[c]c2nc(C(C)=O)[nH]c2c1 + [H],480.3
carbamoyl,CC(=O)c1nc2ccc(C(N)=O)cc2[nH]1,CC(=O)c1nc2[c]cc(C(N)=O)cc2[nH]1 + [H],480.7
trifluoromethyl,CC(=O)c1nc2ccc(C(F)(F)F)cc2[nH]1,CC(=O)c1nc2[c]cc(C(F)(F)F)cc2[nH]1 + [H],482.4
cyano,CC(=O)c1nc2ccc(C#N)cc2[nH]1,CC(=O)c1nc2[c]cc(C#N)cc2[nH]1 + [H],482.8

substituent,molecule,product,bond dissociation enthalpy (kJ/mol)
ethynyl,C#CCC(C)(C)C=O,C#C[CH]C(C)(C)C=O + [H],377.1
acetyl,CC(=O)CC(C)(C)C=O,CC(=O)[CH]C(C)(C)C=O + [H],390.1
mercapto,CC(C)(C=O)CS,CC(C)([CH]S)C=O + [H],394.1
isopropyl,CC(C)CC(C)(C)C=O,CC(C)[CH]C(C)(C)C=O + [H],410.6
aminomethyl,CC(C)(C=O)CCN,CC(C)([CH]CN)C=O + [H],415.5
fluoro,CC(C)(C=O)CF,CC(C)([CH]F)C=O + [H],422.3
H,CC(C)(C)C=O,[CH2]C(C)(C)C=O + [H],425.0
trifluoromethyl,CC(C)(C=O)CC(F)(F)F,CC(C)([CH]C(F)(F)F)C=O + [H],425.5

substituent,molecule,product,bond dissociation enthalpy (kJ/mol)
trifluoromethoxy,NCCOC(=S)COC(F)(F)F,NCC[O] + FC(F)(F)OC[C]=S,393.9
phenoxy,NCCOC(=S)COc1ccccc1,NCC[O] + S=[C]COc1ccccc1,396.4
H,CC(=S)OCCN,C[C]=S + NCC[O],399.1
isopropenyl,C=C(C)CC(=S)OCCN,C=C(C)C[C]=S + NCC[O],399.9
carbamoyl,NCCOC(=S)CC(N)=O,NCC[O] + NC(=O)C[C]=S,401.0
4-(trifluoromethyl)phenyl,NCCOC(=S)Cc1ccc(C(F)(F)F)cc1,NCC[O] + FC(F)(F)c1ccc(C[C]=S)cc1,406.7
carboxy,NCCOC(=S)CC(=O)O,NCC[O] + O=C(O)C[C]=S,409.8